**Conformers (calculated, gas phase, atoms numbered as in the SMILES, hydrogens last, machine-learned potential, ±0.4 kJ/mol)**

CCN1C[C@@H]2CCNC[C@@H]2C[C@H]1CC(=O)[C@@H]1CC[C@H]2CCC[C@@H]2N1

conformer: shape | energy above the lowest (kJ/mol)
1: C1-C2-N3-C4 -62°; C11-C12-C13-C14 -176°; C12-C13-C14-O15 42°; C13-C14-C16-C17 79° | 0.00
2: C1-C2-N3-C4 69°; C11-C12-C13-C14 -166°; C12-C13-C14-O15 38°; C13-C14-C16-C17 90°; C2 on N3 axial; C6 on C5 equatorial; C9 on C10 axial; C13 on C12 equatorial; C4 on C5 axial; C11 on C10 equatorial; C14 on C16 equatorial; C20 on C19 equatorial; C22 on C23 equatorial | 1.81
3: C1-C2-N3-C4 -62°; C11-C12-C13-C14 -118°; C12-C13-C14-O15 89°; C13-C14-C16-C17 172° | 6.08
4: C1-C2-N3-C4 68°; C11-C12-C13-C14 -174°; C12-C13-C14-O15 79°; C13-C14-C16-C17 -37° | 6.53
5: C1-C2-N3-C4 69°; C11-C12-C13-C14 -79°; C12-C13-C14-O15 7°; C13-C14-C16-C17 -39° | 13.70

CCN1CC[C@@H]([C@@H](NC)NC(=O)OC)S[C@H]1CCO

1: C1-C2-N3-C4 125°; C5-C6-C7-N8 -175°; C6-C7-N8-C9 -159°; C6-C7-N10-C11 105°; C7-N10-C11-O12 -8°; C2 on N3 axial; C7 on C6 equatorial; C17 on C16 equatorial | 0.00
2: C1-C2-N3-C4 66°; C5-C6-C7-N8 47°; C6-C7-N8-C9 76°; C6-C7-N10-C11 167°; C7-N10-C11-O12 -6°; C2 on N3 equatorial; C7 on C6 equatorial; C17 on C16 equatorial | 12.43
3: C1-C2-N3-C4 68°; C5-C6-C7-N8 58°; C6-C7-N8-C9 -179°; C6-C7-N10-C11 134°; C7-N10-C11-O12 3°; C2 on N3 equatorial; C7 on C6 equatorial; C17 on C16 equatorial | 13.18
4: C1-C2-N3-C4 -62°; C5-C6-C7-N8 -176°; C6-C7-N8-C9 -161°; C6-C7-N10-C11 107°; C7-N10-C11-O12 -8°; C2 on N3 equatorial; C7 on C6 equatorial; C17 on C16 equatorial | 15.27
5: C1-C2-N3-C4 -63°; C5-C6-C7-N8 -175°; C6-C7-N8-C9 -162°; C6-C7-N10-C11 102°; C7-N10-C11-O12 179°; C2 on N3 equatorial; C7 on C6 equatorial; C17 on C16 equatorial | 20.94

CCN1CC[C@@H](/C=C(/c2cnncn2)C(C)C)SC1

1: C1-C2-N3-C4 -168°; C5-C6-C7-C8 -128°; C7-C8-C9-C10 35°; C7-C8-C15-C16 67°; C2 on N3 equatorial; C7 on C6 equatorial | 0.00
2: C1-C2-N3-C4 64°; C5-C6-C7-C8 -138°; C7-C8-C9-C10 40°; C7-C8-C15-C16 -141°; C2 on N3 equatorial; C7 on C6 equatorial | 0.34
3: C1-C2-N3-C4 -61°; C5-C6-C7-C8 -155°; C7-C8-C9-C10 -150°; C7-C8-C15-C16 96°; C2 on N3 axial; C7 on C6 axial | 3.61
4: C1-C2-N3-C4 -71°; C5-C6-C7-C8 -130°; C7-C8-C9-C10 147°; C7-C8-C15-C16 65°; C2 on N3 equatorial; C7 on C6 equatorial | 5.90
5: C1-C2-N3-C4 -70°; C5-C6-C7-C8 -129°; C7-C8-C9-C10 -149°; C7-C8-C15-C16 70°; C2 on N3 equatorial; C7 on C6 equatorial | 6.06

CCN1CC[C@@H](/C=C(\c2cnncn2)C(C)C)SC1

1: C1-C2-N3-C4 63°; C5-C6-C7-C8 -120°; C7-C8-C9-C10 53°; C7-C8-C15-C16 -135°; C2 on N3 axial; C7 on C6 equatorial | 0.00
2: C1-C2-N3-C4 62°; C5-C6-C7-C8 -125°; C7-C8-C9-C10 129°; C7-C8-C15-C16 115°; C2 on N3 axial; C7 on C6 equatorial | 1.96
3: C1-C2-N3-C4 -70°; C5-C6-C7-C8 -111°; C7-C8-C9-C10 -132°; C7-C8-C15-C16 8°; C2 on N3 equatorial; C7 on C6 equatorial | 2.87
4: C1-C2-N3-C4 57°; C5-C6-C7-C8 36°; C7-C8-C9-C10 71°; C7-C8-C15-C16 -127°; C2 on N3 axial; C7 on C6 equatorial | 4.79
5: C1-C2-N3-C4 58°; C5-C6-C7-C8 36°; C7-C8-C9-C10 71°; C7-C8-C15-C16 102°; C2 on N3 axial; C7 on C6 equatorial | 8.03

CCN1CC[C@@H](/C=C/[C@@H]2O[C@@H](F)[C@]2(F)CN)[C@H](CCO)C1

1: C1-C2-N3-C4 -68°; C5-C6-C7-C8 -113°; C7-C8-C9-O10 4°; C11-C13-C15-N16 -172°; C13-C15-N16-H38 175°; C2 on N3 equatorial; C7 on C6 equatorial; C18 on C17 equatorial | 0.00
2: C1-C2-N3-C4 -69°; C5-C6-C7-C8 -106°; C7-C8-C9-O10 7°; C11-C13-C15-N16 -172°; C13-C15-N16-H38 175°; C2 on N3 equatorial; C7 on C6 equatorial; C18 on C17 equatorial | 2.10
3: C1-C2-N3-C4 63°; C5-C6-C7-C8 -122°; C7-C8-C9-O10 1°; C11-C13-C15-N16 -35°; C13-C15-N16-H38 -74°; C2 on N3 equatorial; C7 on C6 equatorial; C18 on C17 equatorial | 8.33
4: C1-C2-N3-C4 63°; C5-C6-C7-C8 78°; C7-C8-C9-O10 -114°; C11-C13-C15-N16 -169°; C13-C15-N16-H38 -168°; C2 on N3 equatorial; C7 on C6 equatorial; C18 on C17 equatorial; hydrogen bond O20-H···O10 2.12 Å | 10.97
5: C1-C2-N3-C4 -170°; C5-C6-C7-C8 99°; C7-C8-C9-O10 -1°; C11-C13-C15-N16 -33°; C13-C15-N16-H38 173°; C2 on N3 equatorial; C7 on C6 equatorial; C18 on C17 equatorial | 11.54

CCN1CC[C@@H](/C=C/[C@@H]2O[C@H](F)[C@]2(F)CN)[C@H](CCO)C1

1: C1-C2-N3-C4 -171°; C5-C6-C7-C8 94°; C7-C8-C9-O10 10°; C11-C13-C15-N16 -173°; C13-C15-N16-H38 -64°; C2 on N3 equatorial; C7 on C6 equatorial; C18 on C17 equatorial; hydrogen bond O20-H···N16 2.13 Å | 0.00
2: C1-C2-N3-C4 -68°; C5-C6-C7-C8 -120°; C7-C8-C9-O10 -137°; C11-C13-C15-N16 73°; C13-C15-N16-H38 -64°; C2 on N3 equatorial; C7 on C6 equatorial; C18 on C17 equatorial | 7.44
3: C1-C2-N3-C4 69°; C5-C6-C7-C8 129°; C7-C8-C9-O10 -138°; C11-C13-C15-N16 73°; C13-C15-N16-H38 54°; C2 on N3 equatorial; C7 on C6 axial; C18 on C17 axial; hydrogen bond O20-H···N3 1.94 Å | 8.49
4: C1-C2-N3-C4 -65°; C5-C6-C7-C8 -123°; C7-C8-C9-O10 -130°; C11-C13-C15-N16 -172°; C13-C15-N16-H38 60°; C2 on N3 equatorial; C7 on C6 axial; C18 on C17 axial; hydrogen bond O20-H···N3 1.96 Å | 14.43
5: C1-C2-N3-C4 -70°; C5-C6-C7-C8 -113°; C7-C8-C9-O10 -3°; C11-C13-C15-N16 -49°; C13-C15-N16-H38 61°; C2 on N3 equatorial; C7 on C6 equatorial; C18 on C17 equatorial | 20.76